**Calculated heats of reaction (gas phase, 298.15 K, machine-learned potential, ±0.6 kcal/mol)**

| reaction | ΔH (kcal/mol) | ΔG (kcal/mol) |
| --- | --- | --- |
| O=C(CS)CS + ClCl -> O=C(CS)C(S)Cl + Cl | -25.9 | -25.5 |
| O=C(CS)CS + O -> OC(O)(CS)CS | -10.9 | 1.8 |
| O=C(CS)C[N+](=O)[O-] + CO -> COC(O)(CS)C[N+](=O)[O-] | -14.9 | -1.5 |
| O=C(CS)C[N+](=O)[O-] + O -> O=[N+]([O-])CC(O)(O)CS | -12.4 | -0.1 |
| O=C(C[N+](=O)[O-])C[N+](=O)[O-] + NO -> O=[N+]([O-])CC(C[N+](=O)[O-])=NO + O | -15.9 | -14.4 |
| O=C(C[N+](=O)[O-])C[N+](=O)[O-] + O -> O=[N+]([O-])CC(O)(O)C[N+](=O)[O-] | -13.6 | -0.9 |